Geometry of ONc1cccc(OC(F)(F)F)c1, C7H6F3NO2 (computed, gas phase, Å, at the energy minimum):

Rotational constants (GHz): 1.702, 0.423, 0.361

19
ONc1cccc(OC(F)(F)F)c1 C7H6F3NO2
C 0.009 0.787 -0.482
F -1.748 -0.148 3.134
C 1.093 0.224 -1.135
H 2.736 0.744 -2.152
O -1.695 0.744 1.090
N 1.734 0.877 -2.209
O 1.532 2.281 -2.174
H -0.717 -1.777 1.648
C 0.874 -1.756 0.205
H 2.375 -1.497 -1.304
H 1.213 -2.746 0.474
F -3.043 -0.952 1.621
C 1.532 -1.057 -0.789
F -3.383 1.030 2.384
C -0.222 -1.214 0.876
H -0.333 1.780 -0.722
C -0.630 0.058 0.513
H 1.119 2.460 -3.022
C -2.447 0.164 2.042